## Proton affinity by substituent (computed, isolated molecules, 298.15 K, ±0.6 kcal/mol)

{"substituent": "nitro", "molecule": "CS(=O)(=O)c1cccc([N+](=O)[O-])n1", "product": "CS(=O)(=O)c1cccc([N+](=O)[O-])[nH+]1", "proton_affinity_kcal_per_mol": 201.8}
{"substituent": "cyano", "molecule": "CS(=O)(=O)c1cccc(C#N)n1", "product": "CS(=O)(=O)c1cccc(C#N)[nH+]1", "proton_affinity_kcal_per_mol": 202.5}
{"substituent": "fluoro", "molecule": "CS(=O)(=O)c1cccc(F)n1", "product": "CS(=O)(=O)c1cccc(F)[nH+]1", "proton_affinity_kcal_per_mol": 205.1}
{"substituent": "trifluoromethyl", "molecule": "CS(=O)(=O)c1cccc(C(F)(F)F)n1", "product": "CS(=O)(=O)c1cccc(C(F)(F)F)[nH+]1", "proton_affinity_kcal_per_mol": 205.6}
{"substituent": "methylsulfonyl", "molecule": "CS(=O)(=O)c1cccc(S(C)(=O)=O)n1", "product": "CS(=O)(=O)c1cccc(S(C)(=O)=O)[nH+]1", "proton_affinity_kcal_per_mol": 207.7}
{"substituent": "chloro", "molecule": "CS(=O)(=O)c1cccc(Cl)n1", "product": "CS(=O)(=O)c1cccc(Cl)[nH+]1", "proton_affinity_kcal_per_mol": 209.4}
{"substituent": "formyl", "molecule": "CS(=O)(=O)c1cccc(C=O)n1", "product": "CS(=O)(=O)c1cccc(C=O)[nH+]1", "proton_affinity_kcal_per_mol": 210.2}
{"substituent": "bromo", "molecule": "CS(=O)(=O)c1cccc(Br)n1", "product": "CS(=O)(=O)c1cccc(Br)[nH+]1", "proton_affinity_kcal_per_mol": 210.4}
{"substituent": "hydroxy", "molecule": "CS(=O)(=O)c1cccc(O)n1", "product": "CS(=O)(=O)c1cccc(O)[nH+]1", "proton_affinity_kcal_per_mol": 211.4}
{"substituent": "carbamoyl", "molecule": "CS(=O)(=O)c1cccc(C(N)=O)n1", "product": "CS(=O)(=O)c1cccc(C(N)=O)[nH+]1", "proton_affinity_kcal_per_mol": 211.8}
{"substituent": "carboxy", "molecule": "CS(=O)(=O)c1cccc(C(=O)O)n1", "product": "CS(=O)(=O)c1cccc(C(=O)O)[nH+]1", "proton_affinity_kcal_per_mol": 212.0}
{"substituent": "mercapto", "molecule": "CS(=O)(=O)c1cccc(S)n1", "product": "CS(=O)(=O)c1cccc(S)[nH+]1", "proton_affinity_kcal_per_mol": 213.7}
{"substituent": "acetyl", "molecule": "CC(=O)c1cccc(S(C)(=O)=O)n1", "product": "CC(=O)c1cccc(S(C)(=O)=O)[nH+]1", "proton_affinity_kcal_per_mol": 214.0}
{"substituent": "H", "molecule": "CS(=O)(=O)c1ccccn1", "product": "CS(=O)(=O)c1cccc[nH+]1", "proton_affinity_kcal_per_mol": 214.9}
{"substituent": "ethynyl", "molecule": "C#Cc1cccc(S(C)(=O)=O)n1", "product": "C#Cc1cccc(S(C)(=O)=O)[nH+]1", "proton_affinity_kcal_per_mol": 215.7}
{"substituent": "methoxy", "molecule": "COc1cccc(S(C)(=O)=O)n1", "product": "COc1cccc(S(C)(=O)=O)[nH+]1", "proton_affinity_kcal_per_mol": 215.7}
{"substituent": "acetoxy", "molecule": "CC(=O)Oc1cccc(S(C)(=O)=O)n1", "product": "CC(=O)Oc1cccc(S(C)(=O)=O)[nH+]1", "proton_affinity_kcal_per_mol": 216.9}
{"substituent": "methylthio", "molecule": "CSc1cccc(S(C)(=O)=O)n1", "product": "CSc1cccc(S(C)(=O)=O)[nH+]1", "proton_affinity_kcal_per_mol": 217.0}
{"substituent": "methoxycarbonyl", "molecule": "COC(=O)c1cccc(S(C)(=O)=O)n1", "product": "COC(=O)c1cccc(S(C)(=O)=O)[nH+]1", "proton_affinity_kcal_per_mol": 217.1}
{"substituent": "vinyl", "molecule": "C=Cc1cccc(S(C)(=O)=O)n1", "product": "C=Cc1cccc(S(C)(=O)=O)[nH+]1", "proton_affinity_kcal_per_mol": 218.3}
{"substituent": "methyl", "molecule": "Cc1cccc(S(C)(=O)=O)n1", "product": "Cc1cccc(S(C)(=O)=O)[nH+]1", "proton_affinity_kcal_per_mol": 219.0}
{"substituent": "ethyl", "molecule": "CCc1cccc(S(C)(=O)=O)n1", "product": "CCc1cccc(S(C)(=O)=O)[nH+]1", "proton_affinity_kcal_per_mol": 220.1}
{"substituent": "cyclopropyl", "molecule": "CS(=O)(=O)c1cccc(C2CC2)n1", "product": "CS(=O)(=O)c1cccc(C2CC2)[nH+]1", "proton_affinity_kcal_per_mol": 220.1}
{"substituent": "amino", "molecule": "CS(=O)(=O)c1cccc(N)n1", "product": "CS(=O)(=O)c1cccc(N)[nH+]1", "proton_affinity_kcal_per_mol": 220.1}
{"substituent": "hydroxymethyl", "molecule": "CS(=O)(=O)c1cccc(CO)n1", "product": "CS(=O)(=O)c1cccc(CO)[nH+]1", "proton_affinity_kcal_per_mol": 220.4}
{"substituent": "isopropyl", "molecule": "CC(C)c1cccc(S(C)(=O)=O)n1", "product": "CC(C)c1cccc(S(C)(=O)=O)[nH+]1", "proton_affinity_kcal_per_mol": 221.1}
{"substituent": "acetamido", "molecule": "CC(=O)Nc1cccc(S(C)(=O)=O)n1", "product": "CC(=O)Nc1cccc(S(C)(=O)=O)[nH+]1", "proton_affinity_kcal_per_mol": 221.2}
{"substituent": "phenyl", "molecule": "CS(=O)(=O)c1cccc(-c2ccccc2)n1", "product": "CS(=O)(=O)c1cccc(-c2ccccc2)[nH+]1", "proton_affinity_kcal_per_mol": 221.6}
{"substituent": "tert-butyl", "molecule": "CC(C)(C)c1cccc(S(C)(=O)=O)n1", "product": "CC(C)(C)c1cccc(S(C)(=O)=O)[nH+]1", "proton_affinity_kcal_per_mol": 222.3}
{"substituent": "benzyl", "molecule": "CS(=O)(=O)c1cccc(Cc2ccccc2)n1", "product": "CS(=O)(=O)c1cccc(Cc2ccccc2)[nH+]1", "proton_affinity_kcal_per_mol": 224.1}
{"substituent": "aminomethyl", "molecule": "CS(=O)(=O)c1cccc(CN)n1", "product": "CS(=O)(=O)c1cccc(CN)[nH+]1", "proton_affinity_kcal_per_mol": 225.6}
{"substituent": "dimethylamino", "molecule": "CN(C)c1cccc(S(C)(=O)=O)n1", "product": "CN(C)c1cccc(S(C)(=O)=O)[nH+]1", "proton_affinity_kcal_per_mol": 226.7}